**Electron affinities of radicals (computed, gas phase, 298.15 K, ±1.8 kJ/mol)**

| radical | anion | electron affinity (kJ/mol) |
| --- | --- | --- |
| [NH]C1ONCC1S | [NH-]C1ONCC1S | 182 |
| NC1O[N]CC1S | NC1O[N-]CC1S | 80 |
| NC1ONCC1[S] | NC1ONCC1[S-] | 257 |
| [NH]CC(=O)c1nnns1 | [NH-]CC(=O)c1nnns1 | 199 |
| N[CH]C(=O)c1nnns1 | N[CH-]C(=O)c1nnns1 | 204 |